Computed electron affinities of radicals (isolated molecules, 298.15 K, ±2 kJ/mol)

radical,anion,electron affinity (kJ/mol)
[O]CCSc1nnns1,[O-]CCSc1nnns1,259.8
[CH2]S(=O)(=O)c1cccc(Br)n1,[CH2-]S(=O)(=O)c1cccc(Br)n1,252.2
C=C[N]C(C=C)C(F)(F)F,C=C[N-]C(C=C)C(F)(F)F,178.4
[CH2]C(=O)OC1CCC=CC1CCO,[CH2-]C(=O)OC1CCC=CC1CCO,212.9
[CH2]C(=O)OC(NC(=O)c1ccccc1)C(N)=O,[CH2-]C(=O)OC(NC(=O)c1ccccc1)C(N)=O,248.7
CC(=O)O[C](NC(=O)c1ccccc1)C(N)=O,CC(=O)O[C-](NC(=O)c1ccccc1)C(N)=O,176.1
CC(=O)OC([N]C(=O)c1ccccc1)C(N)=O,CC(=O)OC([N-]C(=O)c1ccccc1)C(N)=O,368.1
CC(=O)OC(NC(=O)c1ccccc1)C([NH])=O,CC(=O)OC(NC(=O)c1ccccc1)C([NH-])=O,355.5
[CH2]S(=O)CC=N,[CH2-]S(=O)CC=N,191.1
CS(=O)[CH]C=N,CS(=O)[CH-]C=N,219.4
[O]C(CCl)C(O)Cc1ccco1,[O-]C(CCl)C(O)Cc1ccco1,301.6
[O]C(Cc1ccco1)C(O)CCl,[O-]C(Cc1ccco1)C(O)CCl,295.5
[O]C(=O)c1cc(S)cc(Br)n1,O=C([O-])c1cc(S)cc(Br)n1,379.6
O=C(O)c1cc([S])cc(Br)n1,O=C(O)c1cc([S-])cc(Br)n1,352.3
N#C[CH]C=NCCN,N#C[CH-]C=NCCN,240.0